Vibrations, calculated (isolated molecules, harmonic)

CC(=O)Nc1noc(N(C)Cc2cn[nH]n2)n1, C8H11N7O2:

Harmonic vibrations (cm^-1): 23, 36, 42, 58, 76, 109, 117, 129, 175, 183, 200, 256, 292, 314, 360, 380, 412, 431, 525, 548, 552, 599, 637, 655, 686, 706, 723, 778, 789, 797, 887, 898, 926, 934, 976, 990, 1030, 1037, 1062, 1065, 1097, 1148, 1158, 1172, 1208, 1242, 1252, 1313, 1321, 1342, 1360, 1393, 1418, 1421, 1431, 1463, 1466, 1478, 1484, 1496, 1502, 1517, 1554, 1564, 1630, 1681, 1776, 3039, 3066, 3087, 3120, 3139, 3148, 3170, 3181, 3285, 3618, 3678
Zero-point energy: 567 kJ/mol
Entropy at 298.15 K (vibrations below 60 cm^-1 counted as 60): 535.9 J/(mol K)
Rotational constants (GHz): 0.917, 0.241, 0.207

O=S(=O)(Nc1ncns1)c1ccc2ncnnc2c1, C9H6N6O2S2:

Harmonic vibrations (cm^-1): 24, 25, 49, 83, 126, 148, 164, 176, 252, 272, 288, 326, 349, 361, 402, 464, 484, 491, 508, 536, 564, 570, 592, 639, 650, 665, 668, 679, 698, 780, 792, 808, 863, 880, 902, 928, 930, 932, 974, 987, 998, 1022, 1089, 1153, 1167, 1196, 1204, 1262, 1271, 1276, 1308, 1312, 1367, 1406, 1432, 1441, 1456, 1471, 1518, 1552, 1555, 1609, 1653, 3202, 3211, 3218, 3220, 3233, 3581
Zero-point energy: 427 kJ/mol
Entropy at 298.15 K (vibrations below 60 cm^-1 counted as 60): 515.6 J/(mol K)
Rotational constants (GHz): 0.518, 0.233, 0.193

C1CC[C@H]2CCSC[C@@H]2CC1, C10H18S:

Harmonic vibrations (cm^-1): 87, 96, 174, 218, 256, 276, 308, 322, 338, 363, 408, 456, 488, 513, 587, 694, 758, 786, 802, 806, 839, 863, 881, 932, 955, 962, 986, 1030, 1050, 1055, 1073, 1098, 1114, 1116, 1138, 1152, 1164, 1226, 1235, 1244, 1256, 1274, 1294, 1306, 1327, 1332, 1337, 1347, 1372, 1382, 1390, 1392, 1396, 1404, 1411, 1468, 1474, 1484, 1489, 1492, 1493, 1502, 1510, 2980, 3013, 3014, 3016, 3017, 3019, 3026, 3027, 3030, 3035, 3059, 3061, 3064, 3066, 3071, 3074, 3094, 3103
Zero-point energy: 698 kJ/mol
Entropy at 298.15 K (vibrations below 60 cm^-1 counted as 60): 412.8 J/(mol K)
Rotational constants (GHz): 1.773, 0.656, 0.529

O=C(Cc1ccc(F)cc1)NC[N+](=O)[O-], C9H9FN2O3:

Harmonic vibrations (cm^-1): 21, 31, 40, 57, 70, 85, 170, 278, 292, 329, 342, 362, 419, 423, 476, 524, 544, 555, 566, 617, 645, 667, 725, 739, 792, 836, 846, 866, 880, 893, 941, 963, 982, 1036, 1096, 1114, 1179, 1180, 1210, 1231, 1259, 1270, 1304, 1318, 1328, 1345, 1359, 1408, 1449, 1464, 1466, 1546, 1555, 1631, 1642, 1660, 1774, 3063, 3114, 3126, 3183, 3184, 3198, 3218, 3218, 3619
Zero-point energy: 471 kJ/mol
Entropy at 298.15 K (vibrations below 60 cm^-1 counted as 60): 492.2 J/(mol K)
Rotational constants (GHz): 1.071, 0.326, 0.278

C[S@](=O)[C@H](COC(F)(F)F)C(=O)O, C5H7F3O4S:

Harmonic vibrations (cm^-1): 27, 44, 56, 79, 104, 146, 160, 203, 237, 266, 301, 325, 361, 404, 442, 475, 514, 600, 630, 662, 682, 694, 705, 760, 864, 899, 923, 954, 976, 1010, 1057, 1088, 1108, 1194, 1212, 1239, 1273, 1301, 1320, 1343, 1353, 1429, 1453, 1477, 1489, 1514, 1827, 3048, 3085, 3120, 3148, 3155, 3163, 3257
Zero-point energy: 354 kJ/mol
Entropy at 298.15 K (vibrations below 60 cm^-1 counted as 60): 485.3 J/(mol K)
Rotational constants (GHz): 1.146, 0.425, 0.373

C[S@](=O)[C@@H](COC(F)(F)F)C(=O)O, C5H7F3O4S:

Harmonic vibrations (cm^-1): 15, 30, 67, 88, 97, 134, 191, 205, 245, 246, 306, 321, 370, 410, 441, 449, 526, 552, 614, 627, 684, 696, 718, 768, 872, 886, 941, 958, 987, 1034, 1056, 1091, 1139, 1201, 1225, 1234, 1270, 1294, 1316, 1334, 1346, 1434, 1455, 1474, 1490, 1528, 1817, 3046, 3067, 3089, 3146, 3154, 3160, 3260
Zero-point energy: 354 kJ/mol
Entropy at 298.15 K (vibrations below 60 cm^-1 counted as 60): 484.3 J/(mol K)
Rotational constants (GHz): 1.218, 0.404, 0.348